Computed conformers (isolated molecules, atoms numbered as in the SMILES, hydrogens last, from a machine-learned potential, ±0.4 kJ/mol)

**C=C(/C=C/c1ccc(Cl)cc1)c1ccc(F)cc1**

conformer: shape, relative energy (kJ/mol)
- 1: C1-C2-C3-C4 -170°; C3-C4-C5-C6 173°; C1-C2-C12-C13 53°, 0.00
- 2: C1-C2-C3-C4 38°; C3-C4-C5-C6 -170°; C1-C2-C12-C13 -147°, 6.25
- 3: C1-C2-C3-C4 32°; C3-C4-C5-C6 17°; C1-C2-C12-C13 -44°, 12.75

**C=C(/C=C\c1ccc(Cl)cc1)c1ccc(F)cc1**

- 1: C1-C2-C3-C4 154°; C3-C4-C5-C6 141°; C1-C2-C12-C13 -42°, 0.00
- 2: C1-C2-C3-C4 56°; C3-C4-C5-C6 -145°; C1-C2-C12-C13 30°, 5.46
- 3: C1-C2-C3-C4 55°; C3-C4-C5-C6 -146°; C1-C2-C12-C13 28°, 5.47
- 4: C1-C2-C3-C4 53°; C3-C4-C5-C6 40°; C1-C2-C12-C13 -37°, 12.31

**CCc1ccc(Br)cn1**

- 1: C1-C2-C3-C4 108°, 0.00
- 2: C1-C2-C3-C4 -180°, 3.49

**Cc1ccc(CC#C[S@@](C)=O)cc1**

- 1: C4-C5-C6-C7 95°, 0.00
- 2: C4-C5-C6-C7 91°, 0.26
- 3: C4-C5-C6-C7 75°, 0.36
- 4: C4-C5-C6-C7 90°, 0.41
- 5: C4-C5-C6-C7 -91°, 0.54